## Conformers (computed, gas phase, atoms numbered as in the SMILES, hydrogens last, ±0.4 kJ/mol)

### COc1ccc(-c2cc(CF)[nH]n2)cc1

conformer,shape,relative energy (kJ/mol)
1,C1-O2-C3-C4 0°; C5-C6-C7-C8 177°; C8-C9-C10-F11 114°,0.0
2,C1-O2-C3-C4 0°; C5-C6-C7-C8 -180°; C8-C9-C10-F11 180°,1.2
3,C1-O2-C3-C4 180°; C5-C6-C7-C8 -180°; C8-C9-C10-F11 179°,1.3
4,C1-O2-C3-C4 0°; C5-C6-C7-C8 0°; C8-C9-C10-F11 -1°,8.7

### C=C[C@H](N)OC/C=C/P(C)C

conformer,shape,relative energy (kJ/mol)
1,C1-C2-C3-N4 -126°; C2-C3-N4-H16 -61°; C2-C3-O5-C6 -67°; C3-O5-C6-C7 -65°; O5-C6-C7-C8 127°,0.0
2,C1-C2-C3-N4 -124°; C2-C3-N4-H16 -179°; C2-C3-O5-C6 -67°; C3-O5-C6-C7 -65°; O5-C6-C7-C8 125°,0.1
3,C1-C2-C3-N4 -127°; C2-C3-N4-H16 -58°; C2-C3-O5-C6 -73°; C3-O5-C6-C7 -175°; O5-C6-C7-C8 -1°,0.5
4,C1-C2-C3-N4 111°; C2-C3-N4-H16 -178°; C2-C3-O5-C6 -80°; C3-O5-C6-C7 -178°; O5-C6-C7-C8 -128°,1.3
5,C1-C2-C3-N4 -13°; C2-C3-N4-H16 -62°; C2-C3-O5-C6 -69°; C3-O5-C6-C7 109°; O5-C6-C7-C8 -2°,6.5

### CC(=O)O[C@H]1CO[C@@H](F)C1

conformer,shape,relative energy (kJ/mol)
1,C1-C2-O4-C5 179°; C2-O4-C5-C6 71°,0.0
2,C1-C2-O4-C5 179°; C2-O4-C5-C6 170°,1.0
3,C1-C2-O4-C5 -178°; C2-O4-C5-C6 -63°,21.5

### C#CC/C=C/C(=O)OCNC(C)=O

conformer,shape,relative energy (kJ/mol)
1,C2-C3-C4-C5 -1°; C4-C5-C6-O7 -3°; C5-C6-O8-C9 -179°; C6-O8-C9-N10 -69°; O8-C9-N10-C11 -90°,0.0
2,C2-C3-C4-C5 -4°; C4-C5-C6-O7 -3°; C5-C6-O8-C9 -179°; C6-O8-C9-N10 -69°; O8-C9-N10-C11 -92°,0.0
3,C2-C3-C4-C5 -2°; C4-C5-C6-O7 175°; C5-C6-O8-C9 -180°; C6-O8-C9-N10 -69°; O8-C9-N10-C11 -89°,1.1
4,C2-C3-C4-C5 -125°; C4-C5-C6-O7 0°; C5-C6-O8-C9 179°; C6-O8-C9-N10 68°; O8-C9-N10-C11 91°,4.1
5,C2-C3-C4-C5 -125°; C4-C5-C6-O7 178°; C5-C6-O8-C9 -179°; C6-O8-C9-N10 -69°; O8-C9-N10-C11 -90°,5.1

### C#CC/C=C\C(=O)OCNC(C)=O

conformer,shape,relative energy (kJ/mol)
1,C2-C3-C4-C5 -145°; C4-C5-C6-O7 -7°; C5-C6-O8-C9 -179°; C6-O8-C9-N10 -68°; O8-C9-N10-C11 -92°,0.0
2,C2-C3-C4-C5 -124°; C4-C5-C6-O7 -168°; C5-C6-O8-C9 180°; C6-O8-C9-N10 69°; O8-C9-N10-C11 86°,5.5
3,C2-C3-C4-C5 -134°; C4-C5-C6-O7 -6°; C5-C6-O8-C9 180°; C6-O8-C9-N10 -73°; O8-C9-N10-C11 -77°,8.3
4,C2-C3-C4-C5 142°; C4-C5-C6-O7 8°; C5-C6-O8-C9 178°; C6-O8-C9-N10 -178°; O8-C9-N10-C11 86°,11.6
5,C2-C3-C4-C5 -145°; C4-C5-C6-O7 -8°; C5-C6-O8-C9 -180°; C6-O8-C9-N10 -180°; O8-C9-N10-C11 -76°,15.2

### COCc1cccnc1[SiH3]

conformer,shape,relative energy (kJ/mol)
1,C1-O2-C3-C4 -170°; O2-C3-C4-C5 -131°,0.0
2,C1-O2-C3-C4 69°; O2-C3-C4-C5 -135°,0.1
3,C1-O2-C3-C4 -179°; O2-C3-C4-C5 4°,5.2
4,C1-O2-C3-C4 73°; O2-C3-C4-C5 31°,6.2